# Calculated enthalpies of homolysis (gas phase, 298.15 K, ±2 kJ/mol)

## CCC1CCC1c1ccccc1

bond: radicals formed; enthalpy of homolysis (kJ/mol)
C-C: [CH3] + [CH2]C1CCC1c1ccccc1; 371.7
C-C: [CH2]C + [CH]1CCC1c1ccccc1; 379.8
C-C: CCC1[CH]CC1 + [c]1ccccc1; 438.4
C-H: [CH2]CC1CCC1c1ccccc1 + [H]; 424.4
C-H: C[CH]C1CCC1c1ccccc1 + [H]; 409.3
C-H: CC[C]1CCC1c1ccccc1 + [H]; 413.2
C-H: CCC1[CH]CC1c1ccccc1 + [H]; 421.0
C-H: CCC1C[CH]C1c1ccccc1 + [H]; 419.9
C-H: CCC1CC[C]1c1ccccc1 + [H]; 365.3
C-H: CCC1CCC1c1[c]cccc1 + [H]; 468.5
C-H: CCC1CCC1c1c[c]ccc1 + [H]; 470.1
C-H: CCC1CCC1c1cc[c]cc1 + [H]; 472.3

## O=C(O)C(CC1CC1)c1ccc([N+](=O)[O-])cc1

C-O: O=[C]C(CC1CC1)c1ccc([N+](=O)[O-])cc1 + [OH]; 458.3
C-C: O=[C]O + O=[N+]([O-])c1ccc([CH]CC2CC2)cc1; 328.7
C-C: O=C(O)[CH]c1ccc([N+](=O)[O-])cc1 + [CH2]C1CC1; 299.9
C-C: [CH2]C(C(=O)O)c1ccc([N+](=O)[O-])cc1 + [CH]1CC1; 419.3
C-C: O=C(O)[CH]CC1CC1 + O=[N+]([O-])c1cc[c]cc1; 402.9
O-H: [O]C(=O)C(CC1CC1)c1ccc([N+](=O)[O-])cc1 + [H]; 460.9
C-H: O=C(O)[C](CC1CC1)c1ccc([N+](=O)[O-])cc1 + [H]; 362.4
C-H: O=C(O)C([CH]C1CC1)c1ccc([N+](=O)[O-])cc1 + [H]; 412.7
C-H: O=C(O)C(C[C]1CC1)c1ccc([N+](=O)[O-])cc1 + [H]; 444.6
C-H: O=C(O)C(CC1[CH]C1)c1ccc([N+](=O)[O-])cc1 + [H]; 456.2
C-H: O=C(O)C(CC1CC1)c1[c]cc([N+](=O)[O-])cc1 + [H]; 474.8
C-H: O=C(O)C(CC1CC1)c1c[c]c([N+](=O)[O-])cc1 + [H]; 483.4
C-N: O=C(O)C(CC1CC1)c1cc[c]cc1 + O=[N+][O-]; 308.5